**Tautomeric equilibria, calculated (isolated molecules, 298.15 K, ±0.7 kcal/mol)**

tautomer A,tautomer B,ΔH (A to B) (kcal/mol),ΔG (A to B) (kcal/mol),B at equilibrium (%)
CC(=O)NC=C(O)N(C)Cc1ccccc1,CC(=O)NCC(=O)N(C)Cc1ccccc1,-19.4,-21.4,>99
C=C(O)NC=C(O)N(C)Cc1ccccc1,CC(=O)NCC(=O)N(C)Cc1ccccc1,-49.4,-50.4,>99
C=C(O)NCC(=O)N(C)Cc1ccccc1,CC(=O)NCC(=O)N(C)Cc1ccccc1,-25.6,-26.5,>99
CC(O)=NC=C(O)N(C)Cc1ccccc1,CC(=O)NCC(=O)N(C)Cc1ccccc1,-30.2,-31.7,>99